One bond to hydrogen stretched or pressed, calculated positions (Å) and forces (eV/Å, ±0.009). Atoms in the order of the SMILES, hydrogens last

molecule	bond	relaxed length (Å)	length (Å)	force on H, away from its neighbour (eV/Å)	energy above the relaxed shape (eV)
C#C[C@@H](O)/C=C/C(=O)S	O4–H12	0.959	1.247	-5.848	1.164
[N-]=[N+]=Cc1ncccc1C=O	C3–H12	1.073	0.945	6.948	0.394
C#C[C@@H](C=C)O/C=C/SC	C10–H20	1.087	1.412	-4.421	0.980
C=CCNC(=S)NCC	C3–H13	1.094	1.313	-3.714	0.502
C=CCO[C@@H](C#N)C=C	C9–H18	1.080	1.403	-4.826	1.052
COC[C@@H]1C=CCC[C@@H]1N	C7–H20	1.094	1.006	3.623	0.146
C[C@@H](CC1CCC1)OC(=O)CC=O	C3–H19	1.094	1.006	3.642	0.147
CCNC(=O)NC(C)C	C8–H20	1.089	1.001	3.749	0.150

**C#C[C@@H](O)/C=C/C(=O)S**

atom	x (Å)	y (Å)	z (Å)	Fx (eV/Å)	Fy (eV/Å)	Fz (eV/Å)
C1	1.317	3.123	-0.045	0.008	0.020	-0.007
C2	1.078	2.043	0.432	0.021	-0.023	-0.035
C3	0.782	0.738	1.039	0.173	0.303	0.142
O4	-0.320	0.804	1.925	0.366	4.447	3.341
C5	0.496	-0.277	-0.026	-0.104	-0.017	0.030
C6	-0.647	-0.955	-0.111	0.007	-0.012	-0.027
C7	-0.835	-1.939	-1.203	-0.033	-0.010	0.013
O8	-0.004	-2.221	-2.030	0.020	0.008	-0.004
S9	-2.458	-2.680	-1.167	0.001	-0.007	0.001
H10	1.524	4.073	-0.475	-0.007	-0.020	0.013
H11	1.678	0.410	1.578	0.030	-0.007	-0.011
H12	-0.175	1.813	2.644	-0.494	-4.691	-3.463
H13	1.278	-0.450	-0.753	0.027	0.002	-0.003
H14	-1.450	-0.800	0.595	-0.018	-0.003	0.005
H15	-2.229	-3.450	-2.236	0.004	0.010	0.005

**[N-]=[N+]=Cc1ncccc1C=O**

atom	x (Å)	y (Å)	z (Å)	Fx (eV/Å)	Fy (eV/Å)	Fz (eV/Å)
N1	-0.868	3.856	-0.630	0.012	-0.008	0.005
N2	-1.066	2.745	-0.612	0.033	0.056	0.010
C3	-1.288	1.452	-0.589	6.098	2.061	2.088
C4	-0.222	0.609	-0.128	0.050	0.066	0.018
N5	0.914	1.229	0.243	0.012	-0.012	0.000
C6	1.928	0.486	0.674	-0.002	-0.008	0.000
C7	1.898	-0.903	0.769	0.008	0.009	0.000
C8	0.731	-1.540	0.389	0.006	-0.022	0.003
C9	-0.355	-0.798	-0.067	-0.009	0.012	-0.004
C10	-1.566	-1.533	-0.453	-0.030	-0.051	-0.012
O11	-2.599	-1.049	-0.867	0.041	0.062	0.010
H12	-2.136	1.152	-0.878	-6.240	-2.191	-2.130
H13	2.818	1.033	0.960	0.011	0.005	0.005
H14	2.757	-1.449	1.126	0.004	-0.005	0.002
H15	0.645	-2.619	0.440	-0.001	0.006	0.001
H16	-1.475	-2.629	-0.338	0.008	0.017	0.004

**C#C[C@@H](C=C)O/C=C/SC**

atom	x (Å)	y (Å)	z (Å)	Fx (eV/Å)	Fy (eV/Å)	Fz (eV/Å)
C1	1.026	-2.290	0.732	0.003	-0.002	0.004
C2	0.479	-1.626	-0.111	-0.018	0.021	-0.026
C3	-0.187	-0.842	-1.161	-0.009	-0.008	0.007
C4	-0.791	-1.753	-2.194	-0.021	0.010	0.006
C5	-2.063	-1.713	-2.579	0.031	-0.024	-0.017
O6	-1.210	-0.016	-0.629	0.001	-0.009	-0.013
C7	-0.820	1.064	0.088	0.007	0.005	0.010
C8	0.427	1.437	0.398	-0.055	0.040	0.000
S9	0.685	2.970	1.211	0.195	-0.191	0.164
C10	1.403	2.379	2.759	3.058	-1.799	-0.964
H11	1.501	-2.873	1.481	0.009	-0.008	0.011
H12	0.561	-0.203	-1.645	0.003	-0.001	0.004
H13	-0.100	-2.470	-2.617	0.009	-0.007	-0.007
H14	-2.755	-1.005	-2.152	-0.018	0.013	0.010
H15	-2.426	-2.397	-3.331	0.002	0.008	0.009
H16	-1.675	1.649	0.396	-0.006	-0.002	0.002
H17	1.298	0.853	0.137	0.029	0.014	0.022
H18	1.653	3.258	3.349	0.247	-0.099	-0.040
H19	0.688	1.767	3.302	0.229	-0.227	-0.060
H20	2.583	1.644	2.512	-3.696	2.264	0.879

**C=CCNC(=S)NCC**

atom	x (Å)	y (Å)	z (Å)	Fx (eV/Å)	Fy (eV/Å)	Fz (eV/Å)
C1	-2.049	-0.696	1.074	0.058	0.028	0.073
C2	-2.379	-0.568	-0.208	0.104	-0.029	-0.283
C3	-1.905	0.541	-1.110	1.381	-1.164	-2.422
N4	-0.983	1.467	-0.494	-0.123	-0.206	-0.176
C5	0.353	1.269	-0.345	0.104	-0.042	0.037
S6	1.346	2.533	0.110	-0.019	0.005	-0.011
N7	0.783	0.015	-0.597	0.015	-0.005	0.046
C8	2.153	-0.411	-0.358	-0.011	0.015	-0.022
C9	2.399	-0.793	1.091	-0.015	-0.013	0.012
H10	-1.399	0.022	1.558	-0.005	-0.029	-0.010
H11	-2.428	-1.515	1.667	-0.016	0.018	-0.010
H12	-3.036	-1.294	-0.674	0.004	0.020	-0.008
H13	-1.360	0.023	-2.187	-1.569	1.460	3.033
H14	-2.766	1.116	-1.452	0.097	-0.084	-0.161
H15	-1.262	2.421	-0.352	-0.011	-0.007	-0.069
H16	0.087	-0.713	-0.593	-0.005	0.015	-0.028
H17	2.799	0.412	-0.650	0.008	0.010	-0.002
H18	2.349	-1.253	-1.022	-0.007	-0.001	0.002
H19	2.203	0.060	1.737	0.006	0.005	-0.001
H20	3.434	-1.103	1.231	-0.001	-0.001	-0.003
H21	1.752	-1.619	1.390	0.006	0.003	0.002

**C=CCO[C@@H](C#N)C=C**

atom	x (Å)	y (Å)	z (Å)	Fx (eV/Å)	Fy (eV/Å)	Fz (eV/Å)
C1	-0.584	2.417	-1.462	-0.019	-0.012	0.012
C2	-0.075	1.208	-1.693	0.004	0.004	0.011
C3	-0.785	-0.058	-1.335	-0.044	0.001	-0.006
O4	-0.034	-0.863	-0.424	0.009	-0.005	0.010
C5	0.129	-0.278	0.839	-0.024	-0.044	-0.069
C6	-1.183	-0.107	1.514	-0.007	0.006	0.019
N7	-2.210	0.049	2.022	0.015	-0.003	-0.011
C8	1.036	-1.124	1.688	0.260	-0.201	0.287
C9	1.621	-2.236	1.256	2.500	-2.064	2.634
H10	-0.055	3.317	-1.742	-0.001	0.005	-0.003
H11	-1.552	2.532	-0.991	0.015	0.005	-0.007
H12	0.899	1.101	-2.155	0.011	0.000	-0.008
H13	-0.917	-0.693	-2.208	0.006	0.006	0.000
H14	-1.771	0.164	-0.915	0.018	-0.007	-0.010
H15	0.556	0.727	0.748	0.012	0.006	0.003
H16	1.192	-0.758	2.695	-0.014	0.011	-0.022
H17	1.456	-2.601	0.255	0.179	-0.205	0.076
H18	2.470	-2.964	2.103	-2.922	2.500	-2.916

**COC[C@@H]1C=CCC[C@@H]1N**

atom	x (Å)	y (Å)	z (Å)	Fx (eV/Å)	Fy (eV/Å)	Fz (eV/Å)
C1	-0.526	1.306	3.346	0.032	0.013	0.016
O2	-0.773	1.089	1.977	-0.005	-0.005	-0.007
C3	-0.310	-0.177	1.563	0.038	0.003	-0.009
C4	-0.639	-0.372	0.095	-0.003	-0.012	0.029
C5	-0.102	-1.701	-0.365	-0.015	0.014	0.034
C6	0.438	-1.901	-1.570	-0.043	-0.068	0.001
C7	0.540	-0.827	-2.612	-3.262	-0.885	0.336
C8	-0.306	0.390	-2.249	-0.074	-0.022	0.023
C9	-0.113	0.774	-0.786	-0.008	0.017	-0.017
N10	1.285	1.133	-0.558	0.036	-0.019	0.001
H11	0.547	1.258	3.567	-0.029	0.000	-0.007
H12	-1.040	0.563	3.963	-0.001	-0.001	0.000
H13	-0.898	2.296	3.592	0.001	-0.009	-0.001
H14	-0.782	-0.967	2.161	-0.011	-0.005	0.000
H15	0.775	-0.251	1.724	-0.017	0.000	-0.001
H16	-1.732	-0.378	0.012	-0.004	-0.001	-0.006
H17	-0.151	-2.528	0.336	0.003	-0.006	0.002
H18	0.828	-2.882	-1.817	-0.004	0.004	0.004
H19	0.230	-1.226	-3.580	-0.079	-0.027	0.008
H20	1.502	-0.557	-2.725	3.466	0.981	-0.390
H21	-1.361	0.159	-2.412	-0.001	0.017	-0.004
H22	-0.044	1.236	-2.883	0.005	-0.001	-0.005
H23	-0.700	1.665	-0.568	-0.009	-0.005	-0.003
H24	1.868	0.304	-0.547	-0.014	0.021	0.004
H25	1.381	1.572	0.349	-0.002	-0.006	-0.007

**C[C@@H](CC1CCC1)OC(=O)CC=O**

atom	x (Å)	y (Å)	z (Å)	Fx (eV/Å)	Fy (eV/Å)	Fz (eV/Å)
C1	1.181	2.600	-0.592	-0.026	-0.011	-0.029
C2	0.226	1.460	-0.314	-0.071	0.040	0.019
C3	-0.231	0.736	-1.564	-2.692	1.456	1.482
C4	-1.302	-0.304	-1.314	-0.081	0.063	0.058
C5	-0.959	-1.625	-0.584	0.017	0.002	0.015
C6	-1.943	-2.347	-1.527	-0.033	0.001	-0.001
C7	-1.791	-1.160	-2.503	-0.012	-0.001	-0.012
O8	0.908	0.467	0.498	0.015	-0.012	-0.010
C9	0.876	0.647	1.820	-0.013	-0.032	-0.018
O10	0.326	1.563	2.378	-0.007	0.035	0.020
C11	1.608	-0.467	2.524	0.066	-0.004	-0.015
C12	1.737	-0.218	4.005	-0.052	0.008	-0.019
O13	2.763	-0.403	4.611	0.038	-0.008	0.024
H14	0.680	3.366	-1.182	0.006	-0.005	0.006
H15	2.045	2.241	-1.151	0.015	-0.002	-0.002
H16	1.520	3.049	0.338	0.009	0.015	0.022
H17	-0.629	1.817	0.257	-0.007	0.013	0.023
H18	-0.613	1.486	-2.261	-0.060	0.040	0.026
H19	0.567	0.307	-2.001	2.888	-1.563	-1.575
H20	-2.163	0.162	-0.827	-0.010	-0.017	0.003
H21	-1.137	-1.679	0.489	-0.002	-0.001	-0.001
H22	0.072	-1.916	-0.787	0.014	-0.006	-0.005
H23	-1.677	-3.338	-1.884	0.006	-0.003	-0.002
H24	-2.946	-2.378	-1.102	0.019	0.000	-0.008
H25	-2.668	-0.822	-3.052	0.001	-0.002	0.000
H26	-0.975	-1.334	-3.205	0.009	-0.006	-0.013
H27	2.591	-0.618	2.082	-0.033	0.004	0.015
H28	1.037	-1.387	2.372	-0.012	-0.006	-0.001
H29	0.827	0.133	4.514	0.006	0.004	-0.001

**CCNC(=O)NC(C)C**

atom	x (Å)	y (Å)	z (Å)	Fx (eV/Å)	Fy (eV/Å)	Fz (eV/Å)
C1	0.049	-0.841	-3.481	-0.006	-0.001	0.005
C2	0.140	0.552	-2.879	0.024	-0.017	0.008
N3	-0.462	0.653	-1.559	-0.011	0.002	-0.007
C4	0.217	0.117	-0.487	0.070	-0.014	-0.021
O5	1.378	-0.250	-0.556	-0.054	0.015	-0.001
N6	-0.527	0.033	0.667	-0.045	-0.002	0.016
C7	0.142	-0.276	1.925	0.051	0.034	0.055
C8	-0.905	-0.702	2.938	1.821	2.790	1.203
C9	0.976	0.892	2.431	0.009	0.000	-0.020
H10	0.557	-1.558	-2.840	0.002	0.004	0.000
H11	0.518	-0.865	-4.465	0.001	0.002	0.001
H12	-0.991	-1.149	-3.595	-0.008	-0.005	-0.002
H13	1.181	0.847	-2.776	-0.004	-0.001	0.002
H14	-0.352	1.282	-3.520	-0.007	0.014	-0.004
H15	-1.464	0.570	-1.525	0.009	0.002	0.002
H16	-1.304	0.671	0.736	0.009	-0.001	-0.001
H17	0.805	-1.113	1.709	-0.008	0.012	0.004
H18	-1.602	0.115	3.138	0.046	0.048	0.019
H19	-0.432	-0.968	3.883	0.029	0.061	0.003
H20	-1.428	-1.489	2.608	-1.942	-2.951	-1.255
H21	0.336	1.748	2.655	0.001	-0.012	-0.003
H22	1.506	0.616	3.342	-0.004	0.003	0.006
H23	1.707	1.184	1.681	0.015	0.015	-0.008